Conformers of C=CO[C@H](/C=C/[SiH3])CC(=O)O (calculated, isolated molecules, atoms numbered as in the SMILES, hydrogens last, ±0.4 kJ/mol):

conformer,shape,ΔE (kJ/mol)
1,C1-C2-O3-C4 8°; C2-O3-C4-C5 -82°; O3-C4-C5-C6 -5°; O3-C4-C8-C9 -69°; C4-C8-C9-O10 -32°,0.0
2,C1-C2-O3-C4 6°; C2-O3-C4-C5 -81°; O3-C4-C5-C6 -6°; O3-C4-C8-C9 -169°; C4-C8-C9-O10 9°,0.1
3,C1-C2-O3-C4 0°; C2-O3-C4-C5 -75°; O3-C4-C5-C6 139°; O3-C4-C8-C9 -179°; C4-C8-C9-O10 -127°,3.8
4,C1-C2-O3-C4 1°; C2-O3-C4-C5 -160°; O3-C4-C5-C6 133°; O3-C4-C8-C9 -176°; C4-C8-C9-O10 -124°,5.6
5,C1-C2-O3-C4 2°; C2-O3-C4-C5 -81°; O3-C4-C5-C6 -130°; O3-C4-C8-C9 -66°; C4-C8-C9-O10 -31°,6.7